Calculated bond strengths (isolated molecules, 298.15 K, ±0.02 eV)

CCc1cncc(F)c1

| bond | radicals formed | bond dissociation enthalpy (eV) |
| --- | --- | --- |
| C-C | methyl radical, [CH3] + [CH2]c1cncc(F)c1 | 3.376 |
| C-C | ethyl radical, [CH2]C + Fc1c[c]cnc1 | 4.466 |
| C-F | CCc1c[c]cnc1 + fluorine atom, [F] | 5.437 |
| C-H | [CH2]Cc1cncc(F)c1 + hydrogen atom, [H] | 4.411 |
| C-H | C[CH]c1cncc(F)c1 + hydrogen atom, [H] | 3.790 |
| C-H | CCc1[c]ncc(F)c1 + hydrogen atom, [H] | 4.681 |
| C-H | CCc1cn[c]c(F)c1 + hydrogen atom, [H] | 4.693 |
| C-H | CCc1[c]c(F)cnc1 + hydrogen atom, [H] | 4.965 |

NCc1cccc(C(=O)CC=O)c1

| bond | radicals formed | bond dissociation enthalpy (eV) |
| --- | --- | --- |
| C-N | amino radical, [NH2] + [CH2]c1cccc(C(=O)CC=O)c1 | 3.241 |
| C-C | [CH2]N + O=CCC(=O)c1c[c]ccc1 | 4.153 |
| C-C | NCc1c[c]ccc1 + O=[C]CC=O | 4.299 |
| C-C | NCc1cccc([C]=O)c1 + [CH2]C=O | 3.281 |
| C-C | [CH2]C(=O)c1cccc(CN)c1 + formyl radical, [CH]=O | 3.323 |
| N-H | [NH]Cc1cccc(C(=O)CC=O)c1 + hydrogen atom, [H] | 4.337 |
| C-H | N[CH]c1cccc(C(=O)CC=O)c1 + hydrogen atom, [H] | 3.456 |
| C-H | NCc1[c]ccc(C(=O)CC=O)c1 + hydrogen atom, [H] | 4.895 |
| C-H | NCc1c[c]cc(C(=O)CC=O)c1 + hydrogen atom, [H] | 4.881 |
| C-H | NCc1cc[c]c(C(=O)CC=O)c1 + hydrogen atom, [H] | 4.870 |
| C-H | NCc1cccc(C(=O)[CH]C=O)c1 + hydrogen atom, [H] | 3.892 |
| C-H | NCc1cccc(C(=O)C[C]=O)c1 + hydrogen atom, [H] | 3.906 |
| C-H | NCc1[c]c(C(=O)CC=O)ccc1 + hydrogen atom, [H] | 4.864 |

C#Cc1cccc(OCC=C)c1

| bond | radicals formed | bond dissociation enthalpy (eV) |
| --- | --- | --- |
| C-C | [C]#C + C=CCOc1c[c]ccc1 | 6.051 |
| C-O | C#Cc1c[c]ccc1 + C=CC[O] | 4.428 |
| C-O | C#Cc1cccc([O])c1 + allyl radical, [CH2]C=C | 2.283 |
| C-C | C#Cc1cccc(O[CH2])c1 + vinyl radical, [CH]=C | 4.255 |
| C-H | [C]#Cc1cccc(OCC=C)c1 + hydrogen atom, [H] | 5.652 |
| C-H | C#Cc1[c]ccc(OCC=C)c1 + hydrogen atom, [H] | 4.984 |
| C-H | C#Cc1c[c]cc(OCC=C)c1 + hydrogen atom, [H] | 4.897 |
| C-H | C#Cc1cc[c]c(OCC=C)c1 + hydrogen atom, [H] | 4.903 |
| C-H | C#Cc1cccc(O[CH]C=C)c1 + hydrogen atom, [H] | 3.560 |
| C-H | C#Cc1cccc(OC[C]=C)c1 + hydrogen atom, [H] | 4.727 |
| C-H | [CH]=CCOc1cccc(C#C)c1 + hydrogen atom, [H] | 4.840 |
| C-H | C#Cc1[c]c(OCC=C)ccc1 + hydrogen atom, [H] | 4.938 |

CC1CCCCCCC1

| bond | radicals formed | bond dissociation enthalpy (eV) |
| --- | --- | --- |
| C-C | methyl radical, [CH3] + [CH]1CCCCCCC1 | 3.690 |
| C-H | [CH2]C1CCCCCCC1 + hydrogen atom, [H] | 4.383 |
| C-H | C[C]1CCCCCCC1 + hydrogen atom, [H] | 4.004 |
| C-H | CC1[CH]CCCCCC1 + hydrogen atom, [H] | 4.087 |
| C-H | CC1C[CH]CCCCC1 + hydrogen atom, [H] | 4.202 |
| C-H | CC1CC[CH]CCCC1 + hydrogen atom, [H] | 4.082 |
| C-H | CC1CCC[CH]CCC1 + hydrogen atom, [H] | 4.154 |